Reaction enthalpies from bond strengths (computed, isolated molecules, 298.15 K, bond dissociation enthalpies in kJ/mol, machine-learned potential, ±3 kJ/mol)

CSCC=Cc1cccc(C(F)(F)F)c1 + CCl -> CC=Cc1cccc(C(F)(F)F)c1 + CSCCl; broken C-C in CSCC=Cc1cccc(C(F)(F)F)c1 396.0, C-Cl in CCl 349.7; formed C-C in CC=Cc1cccc(C(F)(F)F)c1 426.1, C-Cl in CSCCl 318.0; ΔH 745.7 - 744.1 = 1.6 kJ/mol